Conformers (calculated, isolated molecules, atoms numbered as in the SMILES, hydrogens last, ±0.4 kJ/mol):

CCOc1c(C(F)F)cccc1[C@H](C)C[Si](C)(C)C:

conformer: shape, relative energy (kJ/mol)
1: C1-C2-O3-C4 -178°; C2-O3-C4-C5 -101°; C4-C5-C6-F7 -167°; C11-C12-C13-C14 65°; C12-C13-C15-Si16 -61°, 0.00
2: C1-C2-O3-C4 176°; C2-O3-C4-C5 100°; C4-C5-C6-F7 -79°; C11-C12-C13-C14 61°; C12-C13-C15-Si16 -163°, 8.78
3: C1-C2-O3-C4 175°; C2-O3-C4-C5 77°; C4-C5-C6-F7 -101°; C11-C12-C13-C14 -116°; C12-C13-C15-Si16 -56°, 8.99
4: C1-C2-O3-C4 -176°; C2-O3-C4-C5 -93°; C4-C5-C6-F7 -158°; C11-C12-C13-C14 28°; C12-C13-C15-Si16 -171°, 9.42
5: C1-C2-O3-C4 -176°; C2-O3-C4-C5 -95°; C4-C5-C6-F7 -160°; C11-C12-C13-C14 37°; C12-C13-C15-Si16 -166°, 10.06

CCOc1c(C(N)=O)cc2nc[nH]c2c1CCO:

1: C1-C2-O3-C4 180°; C2-O3-C4-C5 -85°; C4-C5-C6-N7 -15°; C5-C6-N7-H24 -172°; C14-C15-C16-C17 -72°; hydrogen bond N13-H···O18 2.09 Å, 0.00
2: C1-C2-O3-C4 180°; C2-O3-C4-C5 -85°; C4-C5-C6-N7 -17°; C5-C6-N7-H24 -172°; C14-C15-C16-C17 48°; hydrogen bond N13-H···O18 1.92 Å, 3.20
3: C1-C2-O3-C4 -73°; C2-O3-C4-C5 -72°; C4-C5-C6-N7 -25°; C5-C6-N7-H24 10°; C14-C15-C16-C17 -69°; hydrogen bond N13-H···O18 2.04 Å, 4.49
4: C1-C2-O3-C4 -176°; C2-O3-C4-C5 -86°; C4-C5-C6-N7 -18°; C5-C6-N7-H24 -171°; C14-C15-C16-C17 -101°, 8.41

CCOc1c(C(N)=O)nc(C(C)(C)C)c2ccccc12:

1: C1-C2-O3-C4 165°; C2-O3-C4-C5 -80°; C4-C5-C6-N7 -170°; C5-C6-N7-H26 -175°; N9-C10-C11-C12 0°, 0.00
2: C1-C2-O3-C4 -134°; C2-O3-C4-C5 -44°; C4-C5-C6-N7 165°; C5-C6-N7-H26 14°; N9-C10-C11-C12 3°, 2.86
3: C1-C2-O3-C4 -100°; C2-O3-C4-C5 -63°; C4-C5-C6-N7 176°; C5-C6-N7-H26 8°; N9-C10-C11-C12 1°, 4.32
4: C1-C2-O3-C4 75°; C2-O3-C4-C5 67°; C4-C5-C6-N7 -177°; C5-C6-N7-H26 -7°; N9-C10-C11-C12 -2°, 4.74

CCOc1c(C)cc(C(C)(C)CF)cc1C/N=C/c1cncnn1:

1: C1-C2-O3-C4 -176°; C2-O3-C4-C5 95°; C7-C8-C9-C10 -59°; C8-C9-C12-F13 -66°; C14-C15-C16-N17 -85°, 0.00
2: C1-C2-O3-C4 -179°; C2-O3-C4-C5 -82°; C7-C8-C9-C10 3°; C8-C9-C12-F13 -179°; C14-C15-C16-N17 2°, 0.62
3: C1-C2-O3-C4 -149°; C2-O3-C4-C5 -70°; C7-C8-C9-C10 -176°; C8-C9-C12-F13 -66°; C14-C15-C16-N17 99°, 0.96
4: C1-C2-O3-C4 -77°; C2-O3-C4-C5 -71°; C7-C8-C9-C10 -127°; C8-C9-C12-F13 179°; C14-C15-C16-N17 -99°, 2.87
5: C1-C2-O3-C4 -179°; C2-O3-C4-C5 -82°; C7-C8-C9-C10 -174°; C8-C9-C12-F13 -65°; C14-C15-C16-N17 6°, 3.06

CCOc1c(C)cc(/C=N/c2cnccn2)cc1S(C)(=O)=O:

1: C1-C2-O3-C4 168°; C2-O3-C4-C5 83°; C7-C8-C9-N10 0°; C9-N10-C11-C12 170°; C17-C18-S19-C20 116°, 0.00
2: C1-C2-O3-C4 -168°; C2-O3-C4-C5 -82°; C7-C8-C9-N10 0°; C9-N10-C11-C12 -177°; C17-C18-S19-C20 -117°, 0.07
3: C1-C2-O3-C4 -170°; C2-O3-C4-C5 -83°; C7-C8-C9-N10 -3°; C9-N10-C11-C12 159°; C17-C18-S19-C20 -117°, 0.10
4: C1-C2-O3-C4 -38°; C2-O3-C4-C5 -66°; C7-C8-C9-N10 1°; C9-N10-C11-C12 -164°; C17-C18-S19-C20 -118°, 7.46

CCOc1c(C)cc(NS(=O)(=O)c2cccc(NO)c2)nc1NN:

1: C1-C2-O3-C4 -179°; C2-O3-C4-C5 -91°; C7-C8-N9-S10 -72°; C8-N9-S10-O11 -165°; N9-S10-C13-C14 -95°, 0.00
2: C1-C2-O3-C4 -179°; C2-O3-C4-C5 90°; C7-C8-N9-S10 -59°; C8-N9-S10-O11 -163°; N9-S10-C13-C14 -87°, 2.87
3: C1-C2-O3-C4 177°; C2-O3-C4-C5 79°; C7-C8-N9-S10 -73°; C8-N9-S10-O11 -172°; N9-S10-C13-C14 -93°, 7.19
4: C1-C2-O3-C4 -178°; C2-O3-C4-C5 -90°; C7-C8-N9-S10 56°; C8-N9-S10-O11 -60°; N9-S10-C13-C14 -92°, 8.03
5: C1-C2-O3-C4 -74°; C2-O3-C4-C5 105°; C7-C8-N9-S10 59°; C8-N9-S10-O11 -62°; N9-S10-C13-C14 -94°, 8.74